Electron affinities of radicals, calculated (isolated molecules, 298.15 K, machine-learned potential, ±0.02 eV)

radical                            anion                               electron affinity (eV)
C=C(C)CC(=O)C(=O)C[CH]C#N          C=C(C)CC(=O)C(=O)C[CH-]C#N          2.285
C=C(C)[CH]C(=O)C(=O)CCN            C=C(C)[CH-]C(=O)C(=O)CCN            2.311
C=C(C)[CH]C(=O)C(=O)C[Si](C)(C)C   C=C(C)[CH-]C(=O)C(=O)C[Si](C)(C)C   2.314
C#CC[CH]C(=O)C(C)=O                C#CC[CH-]C(=O)C(C)=O                2.426
C=C(C)CC(=O)C(=O)[CH]CN            C=C(C)CC(=O)C(=O)[CH-]CN            2.446
C#CCC(=O)C(=O)[CH]c1ccco1          C#CCC(=O)C(=O)[CH-]c1ccco1          2.448
C#CCCC(=O)C([CH2])=O               C#CCCC(=O)C([CH2-])=O               2.456
C#CC[CH]C(=O)C(=O)CP(C)C           C#CC[CH-]C(=O)C(=O)CP(C)C           2.500
C#CCCC(=O)C(=O)[CH]P(C)C           C#CCCC(=O)C(=O)[CH-]P(C)C           2.558
O=C(Br)[CH]c1cccs1                 O=C(Br)[CH-]c1cccs1                 2.652
C=C(C)[CH]C(=O)C(=O)CCC#N          C=C(C)[CH-]C(=O)C(=O)CCC#N          2.705
C=C(C)CC(=O)C(=O)[CH][Si](C)(C)C   C=C(C)CC(=O)C(=O)[CH-][Si](C)(C)C   2.720
C#C[CH]C(=O)C(=O)Cc1ccco1          C#C[CH-]C(=O)C(=O)Cc1ccco1          2.724
C#CC[CH]C(=O)C(=O)CBr              C#CC[CH-]C(=O)C(=O)CBr              2.769
C#CCCC(=O)C(=O)[CH]Br              C#CCCC(=O)C(=O)[CH-]Br              2.774
C=C(C)[CH]C(=O)C(=O)CS(C)(=O)=O    C=C(C)[CH-]C(=O)C(=O)CS(C)(=O)=O    2.807
[CH2]S(=O)(=O)CC(=O)C(=O)CC(=C)C   C=C(C)CC(=O)C(=O)CS([CH2-])(=O)=O   2.886
C=C(C)CC(=O)C(=O)[CH]CC#N          C=C(C)CC(=O)C(=O)[CH-]CC#N          2.904
C#CCC(=O)C(=O)[CH]C(N)=O           C#CCC(=O)C(=O)[CH-]C(N)=O           3.010
C#C[CH]C(=O)C(=O)CC(N)=O           C#C[CH-]C(=O)C(=O)CC(N)=O           3.164
O=C(Br)[CH]c1ccncc1                O=C(Br)[CH-]c1ccncc1                3.230
[C]#CCCC(=O)C(C)=O                 [C-]#CCCC(=O)C(C)=O                 3.385
[C]#CCC(=O)C(=O)Cc1ccco1           [C-]#CCC(=O)C(=O)Cc1ccco1           3.414
O=C(Br)[CH]c1ccc([N+](=O)[O-])cc1  O=C(Br)[CH-]c1ccc([N+](=O)[O-])cc1  3.453
[C]#CCCC(=O)C(=O)CP(C)C            [C-]#CCCC(=O)C(=O)CP(C)C            3.474
[C]#CCCC(=O)C(=O)CBr               [C-]#CCCC(=O)C(=O)CBr               3.626
C=C(C)CC(=O)C(=O)[CH]S(C)(=O)=O    C=C(C)CC(=O)C(=O)[CH-]S(C)(=O)=O    3.626
C#CCC(=O)C(=O)CC([NH])=O           C#CCC(=O)C(=O)CC([NH-])=O           3.643
[C]#CCC(=O)C(=O)CC(N)=O            [C-]#CCC(=O)C(=O)CC(N)=O            3.740